# Geometry, calculated (gas phase, Å, at the energy minimum)

## CC(=O)C(=O)[N+](=O)[O-], C3H3NO4

Rotational constants (GHz): 3.552, 1.679, 1.388

11
CC(=O)C(=O)[N+](=O)[O-]
H -0.8229 -0.7512 -1.9101
C 0.8792 -0.1052 0.1997
N 1.5380 0.9034 1.1099
C -0.6089 0.1990 -0.0211
O 1.5871 0.6124 2.2889
H -1.2751 -1.7473 -0.5426
O -1.0867 1.1399 0.5562
O 1.9612 1.9042 0.5637
O 1.5022 -1.0059 -0.2557
C -1.3217 -0.7346 -0.9420
H -2.3524 -0.4147 -1.0468

## CC(=O)C(=O)c1ccc(C(F)(F)F)cc1, C10H7F3O2

Rotational constants (GHz): 1.720, 0.261, 0.240

22
CC(=O)C(=O)c1ccc(C(F)(F)F)cc1
C -0.0945 -4.0740 1.0004
H -0.9356 -4.7590 0.9879
C -0.9319 1.2274 -1.1205
H 0.5150 -4.2246 1.8895
C 1.0215 2.0141 0.0679
C -0.5987 -2.6636 0.9736
C 1.1583 0.7741 0.6639
C 0.4822 -1.5712 1.0178
H -1.7364 1.4092 -1.8167
C -0.1625 3.5972 -1.4434
O 1.5074 -1.8248 1.6171
F -1.0633 3.6218 -2.4269
F 0.9998 4.0218 -1.9533
H 0.5536 -4.2496 0.1415
C -0.0254 2.2348 -0.8267
H 1.9677 0.5735 1.3505
C -0.8002 -0.0165 -0.5117
F -0.5409 4.5057 -0.5347
H -1.5137 -0.7950 -0.7288
C 0.2456 -0.2476 0.3807
H 1.7222 2.8073 0.2855
O -1.7702 -2.3612 0.9864

## CC(=O)CC(=O)C(=O)B(O)O, C5H7BO5

Rotational constants (GHz): 2.065, 0.662, 0.583

18
CC(=O)CC(=O)C(=O)B(O)O
C -0.6986 -1.2238 -0.9652
C -1.8497 -1.7062 -1.7982
H 2.9021 0.8731 1.3573
C 0.3271 0.9491 1.0175
O -0.2831 -1.8257 -0.0007
B 1.2740 1.1762 2.3126
H 0.4826 -0.0599 -2.3286
H -0.8260 0.8386 -1.5353
H -0.2954 1.5298 3.3520
O -0.8753 1.1456 1.0817
C -0.0511 0.0850 -1.3899
H -2.1200 -2.7163 -1.5083
H -1.5963 -1.6696 -2.8572
C 0.9181 0.5235 -0.3287
O 2.6132 1.0782 2.2540
H -2.6997 -1.0404 -1.6434
O 0.6576 1.4878 3.4704
O 2.1204 0.5551 -0.4900

## CC(=O)CC(=O)C(=O)Br, C5H5BrO3

Rotational constants (GHz): 2.550, 0.584, 0.549

14
CC(=O)CC(=O)C(=O)Br
C 0.0046 0.5978 0.7159
C -0.2979 -0.7860 0.1624
O -2.0376 -0.9816 -1.4824
H 1.7431 0.2490 1.8875
C 0.7396 0.6533 2.0230
H 0.6258 -1.3644 0.1134
C -0.9161 -0.6622 -1.2055
H -0.9986 -1.3007 0.8186
H 0.8014 1.6802 2.3681
O 1.2245 -0.0869 -2.1283
O -0.3465 1.5856 0.1113
H 0.2372 0.0346 2.7662
Br -0.8264 0.4867 -3.8753
C 0.0470 -0.1052 -2.2748